## Computed conformers (isolated molecules, atoms numbered as in the SMILES, hydrogens last, ±0.4 kJ/mol)

### CC#CC[C@@](O)(C#N)[C@H]1CO1

conformer: shape, energy above the lowest (kJ/mol)
- 1: C3-C4-C5-O6 178°; C4-C5-O6-H17 -164°; C4-C5-C9-C10 84°; hydrogen bond O6-H···O11 2.17 Å, 0.0
- 2: C3-C4-C5-O6 178°; C4-C5-O6-H17 -163°; C4-C5-C9-C10 83°; hydrogen bond O6-H···O11 2.16 Å, 0.0
- 3: C3-C4-C5-O6 -55°; C4-C5-O6-H17 48°; C4-C5-C9-C10 -137°, 2.6
- 4: C3-C4-C5-O6 65°; C4-C5-O6-H17 -166°; C4-C5-C9-C10 89°; hydrogen bond O6-H···O11 2.19 Å, 3.1
- 5: C3-C4-C5-O6 -54°; C4-C5-O6-H17 47°; C4-C5-C9-C10 -42°, 7.0

### CC#CC[C@@](O)(C#N)CO

- 1: C3-C4-C5-O6 -53°; C4-C5-O6-H16 44°; C4-C5-C9-O10 61°; C5-C9-O10-H19 59°, 0.0
- 2: C3-C4-C5-O6 -55°; C4-C5-O6-H16 53°; C4-C5-C9-O10 179°; C5-C9-O10-H19 -54°, 5.9
- 3: C3-C4-C5-O6 69°; C4-C5-O6-H16 -98°; C4-C5-C9-O10 82°; C5-C9-O10-H19 -68°; hydrogen bond O6-H···O10 2.06 Å, 6.3
- 4: C3-C4-C5-O6 -63°; C4-C5-O6-H16 -163°; C4-C5-C9-O10 173°; C5-C9-O10-H19 75°; hydrogen bond O6-H···O10 2.24 Å, 8.9
- 5: C3-C4-C5-O6 179°; C4-C5-O6-H16 -167°; C4-C5-C9-O10 170°; C5-C9-O10-H19 174°; hydrogen bond O6-H···O10 2.16 Å, 9.0

### CC#CC[C@@](O)(C#N)SC

- 1: C3-C4-C5-O6 57°; C4-C5-O6-H16 -55°; C4-C5-S9-C10 -174°, 0.0
- 2: C3-C4-C5-O6 -55°; C4-C5-O6-H16 51°; C4-C5-S9-C10 -177°, 1.9
- 3: C3-C4-C5-O6 -174°; C4-C5-O6-H16 -75°; C4-C5-S9-C10 -176°, 7.7
- 4: C3-C4-C5-O6 179°; C4-C5-O6-H16 -175°; C4-C5-S9-C10 52°, 8.0
- 5: C3-C4-C5-O6 -57°; C4-C5-O6-H16 -65°; C4-C5-S9-C10 -174°, 8.7

### CC#CC[C@@](O)(C#N)c1ccc(C(F)(F)F)cc1

- 1: C3-C4-C5-O6 -55°; C4-C5-O6-H24 47°; C4-C5-C9-C10 -82°; C11-C12-C13-F14 129°, 0.0
- 2: C3-C4-C5-O6 -54°; C4-C5-O6-H24 48°; C4-C5-C9-C10 -79°; C11-C12-C13-F14 92°, 0.0
- 3: C3-C4-C5-O6 -178°; C4-C5-O6-H24 -178°; C4-C5-C9-C10 77°; C11-C12-C13-F14 28°, 4.0
- 4: C3-C4-C5-O6 -179°; C4-C5-O6-H24 -177°; C4-C5-C9-C10 -103°; C11-C12-C13-F14 128°, 4.1
- 5: C3-C4-C5-O6 -178°; C4-C5-O6-H24 -179°; C4-C5-C9-C10 77°; C11-C12-C13-F14 140°, 4.2

### CC#CC[C@@](O)(C#N)c1ccncc1

- 1: C3-C4-C5-O6 -54°; C4-C5-O6-H20 48°; C4-C5-C9-C10 97°, 0.0
- 2: C3-C4-C5-O6 -179°; C4-C5-O6-H20 -178°; C4-C5-C9-C10 77°, 4.4
- 3: C3-C4-C5-O6 65°; C4-C5-O6-H20 180°; C4-C5-C9-C10 92°, 8.4
- 4: C3-C4-C5-O6 -179°; C4-C5-O6-H20 62°; C4-C5-C9-C10 87°, 9.1
- 5: C3-C4-C5-O6 60°; C4-C5-O6-H20 53°; C4-C5-C9-C10 98°, 10.5

### CC(=O)[C@@](O)(C#N)CC(C)(C)C

- 1: C1-C2-C4-O5 179°; C2-C4-O5-H16 6°; C2-C4-C8-C9 167°; C4-C8-C9-C10 46°; hydrogen bond O5-H···O3 1.92 Å, 0.0
- 2: C1-C2-C4-O5 -180°; C2-C4-O5-H16 5°; C2-C4-C8-C9 -174°; C4-C8-C9-C10 77°; hydrogen bond O5-H···O3 1.92 Å, 2.6
- 3: C1-C2-C4-O5 178°; C2-C4-O5-H16 11°; C2-C4-C8-C9 74°; C4-C8-C9-C10 -45°; hydrogen bond O5-H···O3 1.95 Å, 3.1
- 4: C1-C2-C4-O5 -133°; C2-C4-O5-H16 -37°; C2-C4-C8-C9 -59°; C4-C8-C9-C10 -174°; hydrogen bond O5-H···O3 2.14 Å, 14.7
- 5: C1-C2-C4-O5 -20°; C2-C4-O5-H16 177°; C2-C4-C8-C9 76°; C4-C8-C9-C10 -167°, 16.1